Calculated conformers (gas phase, atoms numbered as in the SMILES, hydrogens last, ±0.4 kJ/mol)

CO[C@@H](CC1CCC1)N=O

conformer: shape, ΔE (kJ/mol)
1: C1-O2-C3-C4 172°; O2-C3-C4-C5 -64°; C3-C4-C5-C6 -171°; O2-C3-N9-O10 162°, 0.00
2: C1-O2-C3-C4 164°; O2-C3-C4-C5 -68°; C3-C4-C5-C6 176°; O2-C3-N9-O10 -4°, 2.04
3: C1-O2-C3-C4 175°; O2-C3-C4-C5 -171°; C3-C4-C5-C6 170°; O2-C3-N9-O10 149°, 2.56
4: C1-O2-C3-C4 176°; O2-C3-C4-C5 -172°; C3-C4-C5-C6 179°; O2-C3-N9-O10 139°, 4.95
5: C1-O2-C3-C4 167°; O2-C3-C4-C5 -174°; C3-C4-C5-C6 179°; O2-C3-N9-O10 -7°, 6.35

CO[C@@H](CN)N=O

1: C1-O2-C3-C4 166°; O2-C3-C4-N5 55°; C3-C4-N5-H14 67°; O2-C3-N6-O7 -8°, 0.00
2: C1-O2-C3-C4 173°; O2-C3-C4-N5 -60°; C3-C4-N5-H14 -63°; O2-C3-N6-O7 161°, 1.58
3: C1-O2-C3-C4 170°; O2-C3-C4-N5 -63°; C3-C4-N5-H14 63°; O2-C3-N6-O7 167°, 2.44
4: C1-O2-C3-C4 175°; O2-C3-C4-N5 -174°; C3-C4-N5-H14 -64°; O2-C3-N6-O7 155°, 3.77
5: C1-O2-C3-C4 162°; O2-C3-C4-N5 -172°; C3-C4-N5-H14 175°; O2-C3-N6-O7 3°, 5.14

COC[C@@H](C)N=O

1: C1-O2-C3-C4 175°; O2-C3-C4-C5 176°; C3-C4-N6-O7 133°, 0.00
2: C1-O2-C3-C4 179°; O2-C3-C4-C5 63°; C3-C4-N6-O7 133°, 3.18
3: C1-O2-C3-C4 179°; O2-C3-C4-C5 65°; C3-C4-N6-O7 -8°, 3.61
4: C1-O2-C3-C4 -174°; O2-C3-C4-C5 -50°; C3-C4-N6-O7 12°, 4.66
5: C1-O2-C3-C4 -76°; O2-C3-C4-C5 -45°; C3-C4-N6-O7 -138°, 6.11

COC[C@@H](CCCO)N=O

1: C1-O2-C3-C4 175°; O2-C3-C4-C5 176°; C3-C4-C5-C6 -178°; C4-C5-C6-C7 177°; C5-C6-C7-O8 60°, 0.00
2: C1-O2-C3-C4 -79°; O2-C3-C4-C5 -31°; C3-C4-C5-C6 -76°; C4-C5-C6-C7 70°; C5-C6-C7-O8 54°; hydrogen bond O8-H···O2 1.95 Å, 1.07
3: C1-O2-C3-C4 176°; O2-C3-C4-C5 176°; C3-C4-C5-C6 -178°; C4-C5-C6-C7 175°; C5-C6-C7-O8 177°, 2.77
4: C1-O2-C3-C4 180°; O2-C3-C4-C5 66°; C3-C4-C5-C6 -174°; C4-C5-C6-C7 178°; C5-C6-C7-O8 -60°, 3.55
5: C1-O2-C3-C4 178°; O2-C3-C4-C5 -179°; C3-C4-C5-C6 -60°; C4-C5-C6-C7 -60°; C5-C6-C7-O8 76°, 3.75

COC[C@@H](CS(C)(=O)=O)N=O

1: C1-O2-C3-C4 -174°; O2-C3-C4-C5 -49°; C3-C4-C5-S6 -65°; C4-C5-S6-C7 91°; C3-C4-N10-O11 -129°, 0.00
2: C1-O2-C3-C4 177°; O2-C3-C4-C5 -51°; C3-C4-C5-S6 -76°; C4-C5-S6-C7 -172°; C3-C4-N10-O11 20°, 2.01
3: C1-O2-C3-C4 -175°; O2-C3-C4-C5 -52°; C3-C4-C5-S6 -157°; C4-C5-S6-C7 -80°; C3-C4-N10-O11 24°, 3.44
4: C1-O2-C3-C4 178°; O2-C3-C4-C5 176°; C3-C4-C5-S6 -87°; C4-C5-S6-C7 -72°; C3-C4-N10-O11 129°, 7.98
5: C1-O2-C3-C4 178°; O2-C3-C4-C5 -178°; C3-C4-C5-S6 -66°; C4-C5-S6-C7 -166°; C3-C4-N10-O11 133°, 8.29

COC[C@@H](Cc1ccc(C(F)(F)F)cc1)N=O

1: C1-O2-C3-C4 -180°; O2-C3-C4-C5 57°; C3-C4-C5-C6 55°; C4-C5-C6-C7 -96°; C8-C9-C10-F11 131°, 0.00
2: C1-O2-C3-C4 -179°; O2-C3-C4-C5 -46°; C3-C4-C5-C6 -60°; C4-C5-C6-C7 97°; C8-C9-C10-F11 -15°, 1.77
3: C1-O2-C3-C4 176°; O2-C3-C4-C5 176°; C3-C4-C5-C6 -65°; C4-C5-C6-C7 107°; C8-C9-C10-F11 107°, 2.46
4: C1-O2-C3-C4 -174°; O2-C3-C4-C5 58°; C3-C4-C5-C6 46°; C4-C5-C6-C7 79°; C8-C9-C10-F11 -26°, 3.51
5: C1-O2-C3-C4 179°; O2-C3-C4-C5 62°; C3-C4-C5-C6 -173°; C4-C5-C6-C7 84°; C8-C9-C10-F11 -49°, 3.93